# Bonds broken and formed (computed, isolated molecules, 298.15 K, bond dissociation enthalpies in kJ/mol, machine-learned potential, ±2 kJ/mol)

C=C(C)C1=CC1C1CCC1 + ammonia, N -> C=C(C)N + C1=CC1C1CCC1; broken C-C in C=C(C)C1=CC1C1CCC1 472.4, N-H in ammonia, N 448.6; formed C-N in C=C(C)N 422.8, C-H in C1=CC1C1CCC1 449.4; ΔH 921.0 - 872.2 = 48.8 kJ/mol